Geometry (calculated, isolated molecules, Å, at the energy minimum)

32
C9H18N2O2S
C 1.199 0.217 0.976
H -2.036 2.380 1.531
N -1.792 -0.162 0.807
C 0.128 -0.624 -1.222
S 1.688 -1.192 -1.866
H -0.860 -2.531 -1.412
H -0.378 -0.229 -2.109
N 1.223 -2.073 -3.184
C -1.096 0.974 0.209
O 2.404 -0.045 -2.334
C -0.128 1.813 2.394
H -0.074 2.682 3.053
C -2.028 -1.224 -0.160
C -1.024 2.128 1.202
C 1.263 1.413 1.921
C -0.695 -1.771 -0.647
H -2.606 -0.870 -1.029
H -2.602 -2.016 0.320
H -2.672 0.155 1.193
H 1.566 -3.020 -3.111
H 1.519 -1.624 -4.039
O 2.282 -2.112 -0.946
H 2.200 -0.046 0.637
H 0.803 -0.645 1.514
H -1.627 1.322 -0.694
H 1.726 2.258 1.402
H 1.901 1.176 2.772
H -0.158 -2.232 0.180
H -0.636 3.005 0.677
C 0.310 0.532 -0.229
H 0.761 1.366 -0.774
H -0.563 0.994 2.970

Structure: NS(=O)(=O)[C@H]1CCN[C@H]2CCCC[C@@H]12

32
C9H18N2O2S
H 0.886 -2.554 2.208
H 1.952 0.362 -2.927
H 2.891 -0.935 -1.213
H 1.555 -2.780 -0.154
O -0.813 3.181 0.385
H 0.934 2.060 -1.489
H -1.094 -0.094 -0.728
H 0.063 -2.027 -0.678
H 0.757 -0.832 -2.425
H 1.087 1.332 0.859
H -0.865 0.760 2.330
O -2.599 1.494 0.813
H 2.235 -0.746 1.036
H -3.329 2.338 -1.346
C 0.124 -2.428 1.433
C -0.445 0.752 -0.489
H -0.377 -3.391 1.323
C 0.504 0.426 0.679
H 0.620 -0.073 2.744
H -1.691 -1.288 1.167
C 0.367 1.156 -1.719
C 1.489 -0.669 0.239
C -0.862 -1.353 1.877
C 1.333 0.043 -2.090
N 2.205 -0.236 -0.958
N -2.328 2.419 -1.454
H -1.302 -1.619 2.839
H -0.297 1.361 -2.557
C 0.805 -2.036 0.124
S -1.583 2.048 -0.029
H -2.050 3.329 -1.789
C -0.168 -0.001 1.988

Structure: NS(=O)(=O)[C@H]1CCN[C@@H]2CCCC[C@@H]21